# Computed conformers of CCO[C@@H]1CN[C@H](/C=N\C2(Cl)CCCCC2)[C@@H](C)C1 (isolated molecules, atoms numbered as in the SMILES, hydrogens last, machine-learned potential, ±0.4 kJ/mol)

| conformer | shape | energy above the lowest (kJ/mol) |
| --- | --- | --- |
| 1 | C1-C2-O3-C4 174°; C2-O3-C4-C5 -168°; N6-C7-C8-N9 106°; C8-N9-C10-Cl11 56° | 0.00 |
| 2 | C1-C2-O3-C4 -84°; C2-O3-C4-C5 -85°; N6-C7-C8-N9 108°; C8-N9-C10-Cl11 -47° | 1.30 |
| 3 | C1-C2-O3-C4 -179°; C2-O3-C4-C5 -159°; N6-C7-C8-N9 110°; C8-N9-C10-Cl11 52° | 1.69 |
| 4 | C1-C2-O3-C4 85°; C2-O3-C4-C5 -156°; N6-C7-C8-N9 109°; C8-N9-C10-Cl11 52° | 6.10 |